A relaxed molecule: calculated positions (Å); atoms in no particular order

atom x y z
C1 -0.787 -1.595 -3.739
C2 -0.646 -1.230 -4.880
O3 -1.996 -2.800 -2.160
H4 -0.796 4.269 2.014
H5 0.661 4.555 1.269
C6 -0.944 -2.022 -2.382
C7 -0.066 -1.649 -1.411
H8 -1.967 -3.008 -1.191
H9 -1.576 2.060 2.563
C10 0.753 -1.655 0.988
C11 0.614 -0.172 1.231
H12 2.480 0.369 0.323
C13 1.430 2.099 1.011
C14 0.289 2.595 1.641
H15 1.762 -1.877 0.635
H16 -1.297 -0.354 2.189
H17 2.202 2.784 0.687
H18 0.566 -2.224 1.897
C19 1.584 0.733 0.811
N20 0.155 3.960 1.903
C21 -0.526 0.330 1.860
O22 -1.195 -2.834 0.273
H23 0.759 -1.003 -1.662
C24 -0.688 1.691 2.066
H25 -0.526 -0.910 -5.886
C26 -0.245 -2.110 -0.050

Bonds of each atom but hydrogen, with their lengths:
C1: C2 1.206, C6 1.431
C2: C1 1.206, H25 1.062
O3: C6 1.327, H8 0.991
C6: C1 1.431, O3 1.327, C7 1.361
C7: C6 1.361, H23 1.077, C26 1.448
C10: C11 1.509, H15 1.092, H18 1.089, C26 1.510
C11: C10 1.509, C19 1.392, C21 1.395
C13: C14 1.395, H17 1.082, C19 1.389
C14: C13 1.395, N20 1.396, C24 1.397
C19: C11 1.392, H12 1.083, C13 1.389
N20: H4 1.006, H5 1.006, C14 1.396
C21: C11 1.395, H16 1.082, C24 1.386
O22: C26 1.237
C24: H9 1.082, C14 1.397, C21 1.386
C26: C7 1.448, C10 1.510, O22 1.237

Double bonds: C6=C7, O22=C26
Triple bond: C1#C2
Aromatic bonds: C11:C19, C11:C21, C13:C14, C13:C19, C14:C24, C21:C24

C6=C7 Z: O3 and C26 on the same side

SMILES: C#C/C(O)=C/C(=O)Cc1ccc(N)cc1

Atoms in the order of the SMILES: C2, C1, C6, O3, C7, C26, O22, C10, C11, C21, C24, C14, N20, C13, C19